Bond dissociation enthalpy by substituent (computed, gas phase, 298.15 K, ±2 kJ/mol)

| substituent | molecule | product | bond dissociation enthalpy (kJ/mol) |
| --- | --- | --- | --- |
| dimethylphosphino | CP(C)c1ccc(-c2cccs2)cc1 | CP(C)c1[c]cc(-c2cccs2)cc1 + [H] | 466 |
| methylthio | CSc1ccc(-c2cccs2)cc1 | CSc1[c]cc(-c2cccs2)cc1 + [H] | 469 |
| H | c1ccc(-c2cccs2)cc1 ((2-thienyl)benzene) | [c]1cccc(-c2cccs2)c1 + [H] | 470 |
| 4-aminophenyl | Nc1ccc(-c2ccc(-c3cccs3)cc2)cc1 | Nc1ccc(-c2[c]cc(-c3cccs3)cc2)cc1 + [H] | 470 |
| cyano | N#Cc1ccc(-c2cccs2)cc1 (2-(4-cyanophenyl)thiophene) | N#Cc1[c]cc(-c2cccs2)cc1 + [H] | 479 |
| fluoro | Fc1ccc(-c2cccs2)cc1 (2-(4-fluorophenyl)thiophene) | Fc1[c]cc(-c2cccs2)cc1 + [H] | 482 |

| substituent | molecule | product | bond dissociation enthalpy (kJ/mol) |
| --- | --- | --- | --- |
| 4-cyanophenyl | C=C(C)CC(C)OC(=O)Cc1ccc(C#N)cc1 | C=C(C)CC(C)OC(=O)[CH]c1ccc(C#N)cc1 + [H] | 357 |
| 4-chlorophenyl | C=C(C)CC(C)OC(=O)Cc1ccc(Cl)cc1 | C=C(C)CC(C)OC(=O)[CH]c1ccc(Cl)cc1 + [H] | 360 |
| bromo | C=C(C)CC(C)OC(=O)CBr | C=C(C)CC(C)OC(=O)[CH]Br + [H] | 391 |
| cyclobutyl | C=C(C)CC(C)OC(=O)CC1CCC1 | C=C(C)CC(C)OC(=O)[CH]C1CCC1 + [H] | 393 |
| fluoromethyl | C=C(C)CC(C)OC(=O)CCF | C=C(C)CC(C)OC(=O)[CH]CF + [H] | 398 |
| propargyl | C#CCCC(=O)OC(C)CC(=C)C | C#CC[CH]C(=O)OC(C)CC(=C)C + [H] | 400 |
| difluoromethyl | C=C(C)CC(C)OC(=O)CC(F)F | C=C(C)CC(C)OC(=O)[CH]C(F)F + [H] | 414 |
| H | C=C(C)CC(C)OC(C)=O | [CH2]C(=O)OC(C)CC(=C)C + [H] | 417 |

| substituent | molecule | product | bond dissociation enthalpy (kJ/mol) |
| --- | --- | --- | --- |
| isopropyl | CC(C)CNS(=O)(=O)c1ccccc1 | CC(C)CN[S](=O)=O + [c]1ccccc1 | 353 |
| dimethylamino | CN(C)CNS(=O)(=O)c1ccccc1 | CN(C)CN[S](=O)=O + [c]1ccccc1 | 355 |
| ethyl | CCCNS(=O)(=O)c1ccccc1 | CCCN[S](=O)=O + [c]1ccccc1 | 356 |
| hydroxymethyl | O=S(=O)(NCCO)c1ccccc1 | O=[S](=O)NCCO + [c]1ccccc1 | 357 |
| methylthio | CSCNS(=O)(=O)c1ccccc1 | CSCN[S](=O)=O + [c]1ccccc1 | 357 |
| carbamoyl | NC(=O)CNS(=O)(=O)c1ccccc1 | NC(=O)CN[S](=O)=O + [c]1ccccc1 | 357 |
| formyl | O=CCNS(=O)(=O)c1ccccc1 | O=CCN[S](=O)=O + [c]1ccccc1 | 357 |
| chloro | O=S(=O)(NCCl)c1ccccc1 | O=[S](=O)NCCl + [c]1ccccc1 | 359 |
| fluoro | O=S(=O)(NCF)c1ccccc1 | O=[S](=O)NCF + [c]1ccccc1 | 359 |
| methoxycarbonyl | COC(=O)CNS(=O)(=O)c1ccccc1 | COC(=O)CN[S](=O)=O + [c]1ccccc1 | 359 |
| hydroxy | O=S(=O)(NCO)c1ccccc1 | O=[S](=O)NCO + [c]1ccccc1 | 364 |
| nitro | O=[N+]([O-])CNS(=O)(=O)c1ccccc1 | O=[N+]([O-])CN[S](=O)=O + [c]1ccccc1 | 364 |